Proton affinities, calculated (gas phase, 298.15 K, from a machine-learned potential, ±0.02 eV):

C#CCCC(C)O:

ion formed: atom | proton affinity (eV)
- C#CCCC(C)[OH2+]: O | 8.686

CSC1CCCOC1:

- C[SH+]C1CCCOC1: S | 8.924
- CSC1CCC[OH+]C1: O | 8.521

C=NOC(C)=O:

- C=[NH+]OC(C)=O: N | 8.786

CC#CCC(N)P(C)C:

- CC#CCC(N)[PH+](C)C: P | 10.170
- CC#CCC([NH3+])P(C)C: N | 9.781